Enthalpies of homolysis (calculated, gas phase, 298.15 K, some bonds left out, ±2 kJ/mol)

Cc1[nH]cnc1O

bond,radicals formed,enthalpy of homolysis (kJ/mol)
C-C,[CH3] + Oc1[c][nH]cn1,463.3
C-O,Cc1[c]nc[nH]1 + [OH],490.1
C-H,[CH2]c1[nH]cnc1O + [H],361.1
C-H,Cc1[nH][c]nc1O + [H],490.5
O-H,Cc1[nH]cnc1[O] + [H],335.8

Cc1[nH]nc(F)c1CN

bond,radicals formed,enthalpy of homolysis (kJ/mol)
C-C,[CH3] + NCc1[c][nH]nc1F,468.4
C-F,Cc1[nH]n[c]c1CN + [F],542.7
C-C,Cc1[c]c(F)n[nH]1 + [CH2]N,437.9
C-N,[CH2]c1c(F)n[nH]c1C + [NH2],312.6
C-H,[CH2]c1[nH]nc(F)c1CN + [H],375.5
N-H,CC1=C(CN)C(F)=N[N]1 + [H],429.3
C-H,Cc1[nH]nc(F)c1[CH]N + [H],355.2
N-H,Cc1[nH]nc(F)c1C[NH] + [H],420.9

Cc1[nH]ncc1C=NO

bond,radicals formed,enthalpy of homolysis (kJ/mol)
C-C,[CH3] + ON=Cc1[c][nH]nc1,468.5
C-C,Cc1[c]cn[nH]1 + [CH]=NO,504.7
N-O,Cc1[nH]ncc1C=[N] + [OH],260.7
C-H,[CH2]c1[nH]ncc1C=NO + [H],374.7
N-H,CC1=C(C=NO)C=N[N]1 + [H],425.1
C-H,Cc1[nH]n[c]c1C=NO + [H],490.8
O-H,Cc1[nH]ncc1C=N[O] + [H],353.1

Cc1[nH]ncc1CCO

bond,radicals formed,enthalpy of homolysis (kJ/mol)
C-C,[CH3] + OCCc1[c][nH]nc1,467.7
C-C,Cc1[c]cn[nH]1 + [CH2]CO,466.7
C-C,[CH2]c1cn[nH]c1C + [CH2]O,322.0
C-O,[CH2]Cc1cn[nH]c1C + [OH],401.3
C-H,[CH2]c1[nH]ncc1CCO + [H],378.1
N-H,CC1=C(CCO)C=N[N]1 + [H],440.9
C-H,Cc1[nH]n[c]c1CCO + [H],488.5
C-H,Cc1[nH]ncc1[CH]CO + [H],380.6
C-H,Cc1[nH]ncc1C[CH]O + [H],399.8
O-H,Cc1[nH]ncc1CC[O] + [H],442.0

Cc1[nH]nnc1[N+](=O)[O-]

bond,radicals formed,enthalpy of homolysis (kJ/mol)
C-C,[CH3] + O=[N+]([O-])c1[c][nH]nn1,491.3
C-H,[CH2]c1[nH]nnc1[N+](=O)[O-] + [H],383.6
N-H,CC1=C([N+](=O)[O-])N=N[N]1 + [H],457.9
C-N,Cc1[c]nn[nH]1 + O=[N+][O-],316.7

Cc1c(C(=O)O)c(SC2(C)CS2)cc2ccc(Br)cc12

bond,radicals formed,enthalpy of homolysis (kJ/mol)
C-C,[CH3] + CC1(Sc2cc3ccc(Br)cc3[c]c2C(=O)O)CS1,436.6
C-C,Cc1[c]c(SC2(C)CS2)cc2ccc(Br)cc12 + O=[C]O,426.6
C-O,Cc1c([C]=O)c(SC2(C)CS2)cc2ccc(Br)cc12 + [OH],446.1
C-S,Cc1c(C(=O)O)[c]cc2ccc(Br)cc12 + CC1([S])CS1,349.4
C-S,Cc1c(C(=O)O)c([S])cc2ccc(Br)cc12 + C[C]1CS1,287.1
C-C,Cc1c(C(=O)O)c(S[C]2CS2)cc2ccc(Br)cc12 + [CH3],374.6
C-Br,Cc1c(C(=O)O)c(SC2(C)CS2)cc2cc[c]cc12 + [Br],343.5
C-H,[CH2]c1c(C(=O)O)c(SC2(C)CS2)cc2ccc(Br)cc12 + [H],373.9
O-H,Cc1c(C([O])=O)c(SC2(C)CS2)cc2ccc(Br)cc12 + [H],452.2
C-H,[CH2]C1(Sc2cc3ccc(Br)cc3c(C)c2C(=O)O)CS1 + [H],416.9
C-H,Cc1c(C(=O)O)c(SC2(C)[CH]S2)cc2ccc(Br)cc12 + [H],419.7
C-H,Cc1c(C(=O)O)c(SC2(C)CS2)[c]c2ccc(Br)cc12 + [H],478.9
C-H,Cc1c(C(=O)O)c(SC2(C)CS2)cc2[c]cc(Br)cc12 + [H],475.1
C-H,Cc1c(C(=O)O)c(SC2(C)CS2)cc2c[c]c(Br)cc12 + [H],478.4
C-H,Cc1c(C(=O)O)c(SC2(C)CS2)cc2ccc(Br)[c]c12 + [H],475.1

Cc1c(C(C)C)cc2oncc2c1C

bond,radicals formed,enthalpy of homolysis (kJ/mol)
C-C,Cc1[c]cc2oncc2c1C + C[CH]C,411.4
C-C,C[CH]c1cc2oncc2c(C)c1C + [CH3],313.9
C-C,Cc1[c]c2cnoc2cc1C(C)C + [CH3],430.5
C-H,[CH2]c1c(C(C)C)cc2oncc2c1C + [H],372.2
C-H,C[C](C)c1cc2oncc2c(C)c1C + [H],376.7
C-H,[CH2]C(C)c1cc2oncc2c(C)c1C + [H],424.0
C-H,Cc1c(C(C)C)[c]c2oncc2c1C + [H],478.0
C-H,Cc1c(C(C)C)cc2on[c]c2c1C + [H],484.2
C-H,[CH2]c1c(C)c(C(C)C)cc2oncc12 + [H],369.9